Reaction energies (computed, gas phase, 298.15 K, ±0.03 eV)

reaction: ΔH (eV); Gibbs energy of reaction (eV); log10 K
- Oc1ccc(-c2cccs2)cc1 + nitric acid (O[N+](=O)[O-]) → O=[N+]([O-])c1cc(O)ccc1-c1cccs1 + water (O): -1.070; -1.012; 17.1
- Oc1ccc(Br)cc1 + nitric acid (O[N+](=O)[O-]) → O=[N+]([O-])c1cc(Br)ccc1O + water (O): -1.402; -1.318; 22.3
- Oc1ccc(C(F)(F)F)cc1 + nitric acid (O[N+](=O)[O-]) → O=[N+]([O-])c1cc(O)ccc1C(F)(F)F + water (O): -0.941; -0.866; 14.6